## Reaction enthalpies from bond strengths, computed (isolated molecules, 298.15 K, bond dissociation enthalpies in kJ/mol, ±2 kJ/mol)

C#CCC(C)(C)[N+](=O)[O-] + hydrogen fluoride, F → fluoroacetylene, C#CF + CC(C)(C)[N+](=O)[O-]: ΔH 122.9 kJ/mol
  broken: C-C in C#CCC(C)(C)[N+](=O)[O-] 526.2, F-H in hydrogen fluoride, F 570.3
  formed: C-F in fluoroacetylene, C#CF 542.4, C-H in CC(C)(C)[N+](=O)[O-] 431.2